## Calculated conformers (isolated molecules, atoms numbered as in the SMILES, hydrogens last, machine-learned potential, ±0.4 kJ/mol)

### O=C(O)[C@@H]1Cc2c(CCCO)cccc2C[C@@H]1Br

conformer: shape | energy above the lowest (kJ/mol)
1: O1-C2-O3-H19 1°; O1-C2-C4-C5 0°; C6-C7-C8-C9 107°; C7-C8-C9-C10 -62°; C8-C9-C10-O11 -61° | 0.0
2: O1-C2-O3-H19 1°; O1-C2-C4-C5 -6°; C6-C7-C8-C9 82°; C7-C8-C9-C10 55°; C8-C9-C10-O11 -80° | 0.5
3: O1-C2-O3-H19 1°; O1-C2-C4-C5 -4°; C6-C7-C8-C9 -84°; C7-C8-C9-C10 178°; C8-C9-C10-O11 61° | 1.8
4: O1-C2-O3-H19 2°; O1-C2-C4-C5 -8°; C6-C7-C8-C9 87°; C7-C8-C9-C10 -179°; C8-C9-C10-O11 60° | 3.2
5: O1-C2-O3-H19 -1°; O1-C2-C4-C5 163°; C6-C7-C8-C9 88°; C7-C8-C9-C10 -178°; C8-C9-C10-O11 -62° | 4.9

### O=C(O)[C@@H]1Cc2nnsc2C1

1: O1-C2-O3-H12 0°; O1-C2-C4-C5 119° | 0.0
2: O1-C2-O3-H12 0°; O1-C2-C4-C5 117° | 1.2
3: O1-C2-O3-H12 1°; O1-C2-C4-C5 -110° | 6.8
4: O1-C2-O3-H12 180°; O1-C2-C4-C5 113° | 22.3
5: O1-C2-O3-H12 -180°; O1-C2-C4-C5 115° | 24.2

### O=C(O)[C@@H]1N[C@@H](Cl)C[C@@](O)(/C=N/O)O1

1: O1-C2-O3-H15 2°; O1-C2-C4-N5 -2°; C8-C9-O10-H21 153°; C8-C9-C11-N12 -125°; C11-N12-O13-H23 -179°; C2 on C4 axial; Cl7 on C6 equatorial; O10 on C9 axial; C11 on C9 equatorial | 0.0
2: O1-C2-O3-H15 4°; O1-C2-C4-N5 15°; C8-C9-O10-H21 152°; C8-C9-C11-N12 -126°; C11-N12-O13-H23 -179°; hydrogen bond O10-H···N12 2.11 Å | 8.0
3: O1-C2-O3-H15 -2°; O1-C2-C4-N5 95°; C8-C9-O10-H21 -65°; C8-C9-C11-N12 -25°; C11-N12-O13-H23 -179°; hydrogen bond O10-H···O1 1.87 Å | 9.6
4: O1-C2-O3-H15 0°; O1-C2-C4-N5 160°; C8-C9-O10-H21 -164°; C8-C9-C11-N12 104°; C11-N12-O13-H23 -179°; C2 on C4 axial; Cl7 on C6 equatorial; O10 on C9 axial; C11 on C9 equatorial; hydrogen bond O10-H···O1 2.27 Å | 11.4
5: O1-C2-O3-H15 -171°; O1-C2-C4-N5 152°; C8-C9-O10-H21 -82°; C8-C9-C11-N12 -27°; C11-N12-O13-H23 -179°; hydrogen bond O3-H···N5 1.99 Å; hydrogen bond O10-H···O1 1.89 Å | 12.8

### O=C(O)[C@@H]1N[C@@H](Cl)C[C@](O)(/C=N\O)O1

1: O1-C2-O3-H15 176°; O1-C2-C4-N5 -50°; C8-C9-O10-H21 31°; C8-C9-C11-N12 -61°; C11-N12-O13-H23 179°; C2 on C4 equatorial; Cl7 on C6 axial; O10 on C9 axial; C11 on C9 equatorial; hydrogen bond O3-H···O14 1.94 Å | 0.0
2: O1-C2-O3-H15 176°; O1-C2-C4-N5 -41°; C8-C9-O10-H21 -63°; C8-C9-C11-N12 72°; C11-N12-O13-H23 178°; C2 on C4 equatorial; Cl7 on C6 axial; O10 on C9 axial; C11 on C9 equatorial; hydrogen bond O3-H···O14 1.99 Å; hydrogen bond O10-H···O13 2.07 Å | 4.2
3: O1-C2-O3-H15 0°; O1-C2-C4-N5 -30°; C8-C9-O10-H21 -63°; C8-C9-C11-N12 71°; C11-N12-O13-H23 178°; C2 on C4 equatorial; Cl7 on C6 axial; O10 on C9 axial; C11 on C9 equatorial; hydrogen bond O10-H···O13 2.08 Å | 7.9
4: O1-C2-O3-H15 0°; O1-C2-C4-N5 127°; C8-C9-O10-H21 -64°; C8-C9-C11-N12 71°; C11-N12-O13-H23 178°; C2 on C4 equatorial; Cl7 on C6 axial; O10 on C9 axial; C11 on C9 equatorial; hydrogen bond O10-H···O13 2.08 Å | 11.9
5: O1-C2-O3-H15 0°; O1-C2-C4-N5 132°; C8-C9-O10-H21 -170°; C8-C9-C11-N12 166°; C11-N12-O13-H23 -178°; C2 on C4 equatorial; Cl7 on C6 axial; O10 on C9 axial; C11 on C9 equatorial; hydrogen bond O10-H···O13 1.91 Å | 13.2

### O=C(O)[C@@H]1N[C@](O)(CCO)CCO1

1: O1-C2-O3-H14 -1°; O1-C2-C4-N5 -128°; N5-C6-O7-H17 -77°; N5-C6-C8-C9 54°; C6-C8-C9-O10 62°; C2 on C4 equatorial; O7 on C6 axial; C8 on C6 equatorial; hydrogen bond O7-H···O10 1.91 Å | 0.0
2: O1-C2-O3-H14 -1°; O1-C2-C4-N5 -127°; N5-C6-O7-H17 -46°; N5-C6-C8-C9 -66°; C6-C8-C9-O10 62°; C2 on C4 equatorial; O7 on C6 axial; C8 on C6 equatorial; hydrogen bond N5-H···O10 2.12 Å | 8.0
3: O1-C2-O3-H14 2°; O1-C2-C4-N5 27°; N5-C6-O7-H17 -45°; N5-C6-C8-C9 58°; C6-C8-C9-O10 177°; C2 on C4 equatorial; O7 on C6 axial; C8 on C6 equatorial | 8.6
4: O1-C2-O3-H14 -1°; O1-C2-C4-N5 129°; N5-C6-O7-H17 -77°; N5-C6-C8-C9 58°; C6-C8-C9-O10 58°; C2 on C4 equatorial; O7 on C6 axial; C8 on C6 equatorial; hydrogen bond O7-H···O10 1.97 Å | 9.7
5: O1-C2-O3-H14 1°; O1-C2-C4-N5 -34°; N5-C6-O7-H17 -57°; N5-C6-C8-C9 88°; C6-C8-C9-O10 -48°; C2 on C4 equatorial; O7 on C6 axial; C8 on C6 equatorial; hydrogen bond N5-H···O10 2.27 Å; hydrogen bond O7-H···O10 2.24 Å | 10.0

### O=C(O)[C@@H]1N[C@@H]1OCC(F)(F)F

1: O1-C2-O3-H13 -180°; O1-C2-C4-N5 -180°; N5-C6-O7-C8 -146°; C6-O7-C8-C9 -88°; O7-C8-C9-F10 -59°; hydrogen bond O3-H···N5 2.03 Å | 0.0
2: O1-C2-O3-H13 178°; O1-C2-C4-N5 -179°; N5-C6-O7-C8 68°; C6-O7-C8-C9 85°; O7-C8-C9-F10 59°; hydrogen bond O3-H···N5 2.04 Å | 1.7
3: O1-C2-O3-H13 1°; O1-C2-C4-N5 5°; N5-C6-O7-C8 76°; C6-O7-C8-C9 92°; O7-C8-C9-F10 59° | 3.5
4: O1-C2-O3-H13 -1°; O1-C2-C4-N5 10°; N5-C6-O7-C8 -149°; C6-O7-C8-C9 -87°; O7-C8-C9-F10 -58° | 4.1
5: O1-C2-O3-H13 2°; O1-C2-C4-N5 7°; N5-C6-O7-C8 175°; C6-O7-C8-C9 76°; O7-C8-C9-F10 173° | 4.3